Calculated bond strengths (isolated molecules, 298.15 K, machine-learned potential, ±0.5 kcal/mol):

N#CC1CCN(C2CC2)CC1

| bond | radicals formed | bond dissociation enthalpy (kcal/mol) |
| --- | --- | --- |
| C-H | N#C[C]1CCN(C2CC2)CC1 + hydrogen atom, [H] | 90.7 |
| C-H | N#CC1C[CH]N(C2CC2)CC1 + hydrogen atom, [H] | 92.4 |
| C-N | N#CC1CC[N]CC1 + [CH]1CC1 | 92.6 |
| C-H | N#CC1CCN([C]2CC2)CC1 + hydrogen atom, [H] | 99.9 |
| C-H | N#CC1[CH]CN(C2CC2)CC1 + hydrogen atom, [H] | 101.8 |
| C-H | N#CC1CCN(C2[CH]C2)CC1 + hydrogen atom, [H] | 110.0 |
| C-C | [C]#N + [CH]1CCN(C2CC2)CC1 | 120.5 |

N#CC1CCN(Cl)CC1

| bond | radicals formed | bond dissociation enthalpy (kcal/mol) |
| --- | --- | --- |
| Cl-N | N#CC1CC[N]CC1 + chlorine atom, [Cl] | 59.0 |
| C-H | N#C[C]1CCN(Cl)CC1 + hydrogen atom, [H] | 91.1 |
| C-H | N#CC1C[CH]N(Cl)CC1 + hydrogen atom, [H] | 95.5 |
| C-H | N#CC1[CH]CN(Cl)CC1 + hydrogen atom, [H] | 101.9 |
| C-C | [C]#N + ClN1CC[CH]CC1 | 119.5 |

N#CC1CCN(S)CC1

| bond | radicals formed | bond dissociation enthalpy (kcal/mol) |
| --- | --- | --- |
| N-S | N#CC1CC[N]CC1 + sulfanyl radical, [SH] | 63.3 |
| S-H | N#CC1CCN([S])CC1 + hydrogen atom, [H] | 70.8 |
| C-H | N#C[C]1CCN(S)CC1 + hydrogen atom, [H] | 91.0 |
| C-H | N#CC1C[CH]N(S)CC1 + hydrogen atom, [H] | 93.9 |
| C-H | N#CC1[CH]CN(S)CC1 + hydrogen atom, [H] | 101.9 |
| C-C | [C]#N + SN1CC[CH]CC1 | 120.0 |

N#CC1CCNCC1

| bond | radicals formed | bond dissociation enthalpy (kcal/mol) |
| --- | --- | --- |
| C-H | N#C[C]1CCNCC1 + hydrogen atom, [H] | 90.5 |
| C-H | N#CC1C[CH]NCC1 + hydrogen atom, [H] | 91.9 |
| N-H | N#CC1CC[N]CC1 + hydrogen atom, [H] | 95.9 |
| C-H | N#CC1[CH]CNCC1 + hydrogen atom, [H] | 101.7 |
| C-C | [C]#N + [CH]1CCNCC1 | 120.5 |

N#CN1CCC(Br)CC1

| bond | radicals formed | bond dissociation enthalpy (kcal/mol) |
| --- | --- | --- |
| C-Br | N#CN1CC[CH]CC1 + bromine atom, [Br] | 71.0 |
| C-H | N#CN1[CH]CC(Br)CC1 + hydrogen atom, [H] | 95.0 |
| C-H | N#CN1C[CH]C(Br)CC1 + hydrogen atom, [H] | 97.6 |
| C-H | N#CN1CC[C](Br)CC1 + hydrogen atom, [H] | 97.7 |
| C-N | [C]#N + BrC1CC[N]CC1 | 110.5 |

N#CN1CCC(C(=O)O)CC1

| bond | radicals formed | bond dissociation enthalpy (kcal/mol) |
| --- | --- | --- |
| C-H | N#CN1CC[C](C(=O)O)CC1 + hydrogen atom, [H] | 91.0 |
| C-C | N#CN1CC[CH]CC1 + O=[C]O | 91.2 |
| C-H | N#CN1[CH]CC(C(=O)O)CC1 + hydrogen atom, [H] | 94.7 |
| C-H | N#CN1C[CH]C(C(=O)O)CC1 + hydrogen atom, [H] | 101.4 |
| C-O | N#CN1CCC([C]=O)CC1 + hydroxyl radical, [OH] | 109.6 |
| O-H | N#CN1CCC(C([O])=O)CC1 + hydrogen atom, [H] | 110.0 |
| C-N | [C]#N + O=C(O)C1CC[N]CC1 | 111.0 |